# Heats of reaction, computed (gas phase, 298.15 K, machine-learned potential, ±3 kJ/mol)

reaction	type	heat of reaction (kJ/mol)
CCC=C(NC(C)=O)C1CC1 + O ⇌ CC(=O)O + CCC=C(N)C1CC1	hydrolysis of the C(=O)-N bond	4.0
CCC=C(NC(C)=O)C1CC1 + Br ⇌ CCCC(Br)(NC(C)=O)C1CC1	addition of hydrogen bromide to the C=C bond	-66.2
OOC=CCCc1ccccc1 + O ⇌ OOC(O)CCCc1ccccc1	addition of water to the C=C bond	-65.0
OOC=CCCc1ccccc1 + C=CC=C ⇌ OOC1CC=CCC1CCc1ccccc1	Diels-Alder reaction with 1,3-butadiene	-164.0
COc1ccc2cc(C(C)=O)oc2c1 + CN ⇌ CN=C(C)c1cc2ccc(OC)cc2o1 + O	imine formation with methylamine	-1.4
COc1ccc2cc(C(C)=O)oc2c1 + ClCl ⇌ COc1ccc2cc(C(=O)CCl)oc2c1 + Cl	chlorination of a saturated carbon	-99.0
CC(C)C1CCN([N+](=O)[O-])CC1 + ClCl ⇌ CC(CCl)C1CCN([N+](=O)[O-])CC1 + Cl	chlorination of a saturated carbon	-121.2
CC(C)C1CCN([N+](=O)[O-])CC1 + C ⇌ CC + CCC1CCN([N+](=O)[O-])CC1	exchange of groups with methane	12.5
CS(=O)(=O)c1ccnc(Br)c1 + ClCl ⇌ O=S(=O)(CCl)c1ccnc(Br)c1 + Cl	chlorination of a saturated carbon	-94.4
CS(=O)(=O)c1ccnc(Br)c1 + Cl ⇌ CS(=O)(=O)c1ccnc(Cl)c1 + Br	exchange of bromine for chlorine	2.3
CCc1ccccc1OC(C)=O + O[N+](=O)[O-] ⇌ CCc1cccc([N+](=O)[O-])c1OC(C)=O + O	nitration of the aromatic ring with nitric acid	-112.6
CCc1ccccc1OC(C)=O + O[N+](=O)[O-] ⇌ CCc1cc([N+](=O)[O-])ccc1OC(C)=O + O	nitration of the aromatic ring with nitric acid	-127.9